## Calculated conformers (gas phase, atoms numbered as in the SMILES, hydrogens last, machine-learned potential, ±0.4 kJ/mol)

### CN[C@H]1CCC[C@](NN)(N(C)c2nnno2)[C@H]2[C@H]1[C@@H]2[Si](C)(C)CBr

| conformer | shape | energy above the lowest (kJ/mol) |
| --- | --- | --- |
| 1 | C1-N2-C3-C4 83°; C6-C7-N8-N9 -72°; C7-N8-N9-H37 -93°; C6-C7-N10-C11 177°; C7-N10-C12-N13 148° | 0.00 |
| 2 | C1-N2-C3-C4 84°; C6-C7-N8-N9 173°; C7-N8-N9-H37 -153°; C6-C7-N10-C11 -169°; C7-N10-C12-N13 170° | 8.28 |
| 3 | C1-N2-C3-C4 149°; C6-C7-N8-N9 -59°; C7-N8-N9-H37 -155°; C6-C7-N10-C11 168°; C7-N10-C12-N13 -19° | 10.18 |
| 4 | C1-N2-C3-C4 -35°; C6-C7-N8-N9 -73°; C7-N8-N9-H37 -35°; C6-C7-N10-C11 -2°; C7-N10-C12-N13 -4°; hydrogen bond N8-H···N13 2.26 Å | 13.16 |
| 5 | C1-N2-C3-C4 80°; C6-C7-N8-N9 56°; C7-N8-N9-H37 154°; C6-C7-N10-C11 -176°; C7-N10-C12-N13 169° | 13.77 |

### CN[C@H]1CCC[C@](NN)(N(C)c2nnno2)[C@@H]2[C@H]1[C@@H]2[Si](C)(C)CBr

| conformer | shape | energy above the lowest (kJ/mol) |
| --- | --- | --- |
| 1 | C1-N2-C3-C4 66°; C6-C7-N8-N9 -61°; C7-N8-N9-H37 159°; C6-C7-N10-C11 -28°; C7-N10-C12-N13 161° | 0.00 |
| 2 | C1-N2-C3-C4 65°; C6-C7-N8-N9 -173°; C7-N8-N9-H37 -145°; C6-C7-N10-C11 -124°; C7-N10-C12-N13 -4°; hydrogen bond N8-H···N13 2.19 Å | 9.33 |
| 3 | C1-N2-C3-C4 62°; C6-C7-N8-N9 -54°; C7-N8-N9-H37 98°; C6-C7-N10-C11 14°; C7-N10-C12-N13 -164°; hydrogen bond N8-H···N2 2.00 Å | 12.90 |
| 4 | C1-N2-C3-C4 61°; C6-C7-N8-N9 -50°; C7-N8-N9-H37 87°; C6-C7-N10-C11 145°; C7-N10-C12-N13 0°; hydrogen bond N8-H···N2 2.01 Å | 15.67 |
| 5 | C1-N2-C3-C4 120°; C6-C7-N8-N9 -174°; C7-N8-N9-H37 -138°; C6-C7-N10-C11 -128°; C7-N10-C12-N13 -7°; hydrogen bond N8-H···N13 2.22 Å | 19.48 |

### F/C=C/C=C/C=C/C1CCC1

| conformer | shape | energy above the lowest (kJ/mol) |
| --- | --- | --- |
| 1 | C2-C3-C4-C5 180°; C4-C5-C6-C7 180°; C6-C7-C8-C9 128° | 0.00 |
| 2 | C2-C3-C4-C5 180°; C4-C5-C6-C7 -180°; C6-C7-C8-C9 132° | 4.49 |
| 3 | C2-C3-C4-C5 -180°; C4-C5-C6-C7 29°; C6-C7-C8-C9 127° | 13.07 |
| 4 | C2-C3-C4-C5 -180°; C4-C5-C6-C7 -1°; C6-C7-C8-C9 -117° | 16.46 |
| 5 | C2-C3-C4-C5 -36°; C4-C5-C6-C7 180°; C6-C7-C8-C9 -54° | 20.38 |